Geometry of CC(=O)Oc1cc(C=O)c(C=O)o1, C8H6O5, calculated (gas phase, Å, at the energy minimum)

19
CC(=O)Oc1cc(C=O)c(C=O)o1
C 1.166 -0.959 1.081
C -0.292 0.151 -0.146
H 2.332 -2.143 2.507
H -2.417 1.492 -3.100
C 1.034 -0.141 -0.081
H 1.810 0.171 -0.751
O -1.105 0.856 -0.957
O 0.047 -2.445 3.543
O 3.481 -1.351 1.045
C -0.573 1.510 -2.050
O 0.588 1.488 -2.325
C 2.419 -1.537 1.597
C -0.086 -1.094 1.621
H -2.153 2.925 -2.118
C -0.629 -1.787 2.781
O -0.990 -0.405 0.860
H -1.715 -1.668 2.918
C -1.668 2.214 -2.783
H -1.249 2.725 -3.642

Rotational constants (GHz): 1.550, 0.458, 0.354